**Electron affinities of radicals (computed, gas phase, 298.15 K, from a machine-learned potential, ±0.6 kcal/mol)**

{"radical": "CP(C)C[C](N)C#N", "anion": "CP(C)C[C-](N)C#N", "electron_affinity_kcal_per_mol": 24.7}
{"radical": "CSCNC(=O)[C](N)OC(C)=O", "anion": "CSCNC(=O)[C-](N)OC(C)=O", "electron_affinity_kcal_per_mol": 32.6}
{"radical": "Cc1ccc(CC(=O)N[CH]C(N)=O)cc1", "anion": "Cc1ccc(CC(=O)N[CH-]C(N)=O)cc1", "electron_affinity_kcal_per_mol": 36.8}
{"radical": "CP(C)CC([NH])C#N", "anion": "CP(C)CC([NH-])C#N", "electron_affinity_kcal_per_mol": 44.5}
{"radical": "Cc1ccc([CH]C(=O)NCC(N)=O)cc1", "anion": "Cc1ccc([CH-]C(=O)NCC(N)=O)cc1", "electron_affinity_kcal_per_mol": 49.7}
{"radical": "CC1[N]c2ncc(S)nc2C2CCC12", "anion": "CC1[N-]c2ncc(S)nc2C2CCC12", "electron_affinity_kcal_per_mol": 52.1}
{"radical": "CC1Nc2ncc([S])nc2C2CCC12", "anion": "CC1Nc2ncc([S-])nc2C2CCC12", "electron_affinity_kcal_per_mol": 55.5}
{"radical": "[CH2]C(=O)OC1CCC(=O)C([N+](=O)[O-])C1", "anion": "[CH2-]C(=O)OC1CCC(=O)C([N+](=O)[O-])C1", "electron_affinity_kcal_per_mol": 56.4}
{"radical": "CC(=O)OC1C[CH]C(=O)C([N+](=O)[O-])C1", "anion": "CC(=O)OC1C[CH-]C(=O)C([N+](=O)[O-])C1", "electron_affinity_kcal_per_mol": 57.0}
{"radical": "[CH2]C(=O)OC(N)C(=O)NCSC", "anion": "[CH2-]C(=O)OC(N)C(=O)NCSC", "electron_affinity_kcal_per_mol": 59.4}
{"radical": "[NH]C(=O)c1ccc2ccccc2c1", "anion": "[NH-]C(=O)c1ccc2ccccc2c1", "electron_affinity_kcal_per_mol": 72.3}
{"radical": "Cc1ccc(CC(=O)NCC([NH])=O)cc1", "anion": "Cc1ccc(CC(=O)NCC([NH-])=O)cc1", "electron_affinity_kcal_per_mol": 75.6}
{"radical": "Cc1ccc(CC(=O)[N]CC(N)=O)cc1", "anion": "Cc1ccc(CC(=O)[N-]CC(N)=O)cc1", "electron_affinity_kcal_per_mol": 77.1}
{"radical": "CSC[N]C(=O)C(N)OC(C)=O", "anion": "CSC[N-]C(=O)C(N)OC(C)=O", "electron_affinity_kcal_per_mol": 78.1}